## Calculated reaction thermochemistry (gas phase, 298.15 K, from a machine-learned potential, ±3 kJ/mol)

reaction: reaction enthalpy (kJ/mol), ΔG (kJ/mol)
CN(CS(C)=O)N=O + chlorine (ClCl) ⇌ CN(N=O)C(Cl)S(C)=O + hydrogen chloride (Cl): -107.2, -108.7
CN(CS(C)=O)N=O + chlorine (ClCl) ⇌ CS(=O)CN(CCl)N=O + hydrogen chloride (Cl): -113.8, -113.6
CN(C[N+](=O)[O-])N=O + chlorine (ClCl) ⇌ CN(N=O)C(Cl)[N+](=O)[O-] + hydrogen chloride (Cl): -95.4, -92.3
CN(C[N+](=O)[O-])N=O + chlorine (ClCl) ⇌ O=NN(CCl)C[N+](=O)[O-] + hydrogen chloride (Cl): -110.2, -107.9
CN(C[N+](=O)[O-])N=O + 3 hydrogen ([H][H]) ⇌ CN(CN)N=O + 2 water (O): -452.4, -438.7
CN(C[SiH3])N=O + chlorine (ClCl) ⇌ CN(N=O)C([SiH3])Cl + hydrogen chloride (Cl): -121.2, -117.6
CN(C[SiH3])N=O + chlorine (ClCl) ⇌ O=NN(C[SiH3])CCl + hydrogen chloride (Cl): -116.5, -113.9
CN(C[Si](C)(C)C)N=O + chlorine (ClCl) ⇌ CN(N=O)C(Cl)[Si](C)(C)C + hydrogen chloride (Cl): -127.3, -127.1
CN(C[Si](C)(C)C)N=O + chlorine (ClCl) ⇌ CN(C[Si](C)(C)CCl)N=O + hydrogen chloride (Cl): -110.2, -107.6
CN(Cc1ccc(C#N)cc1)N=O + chlorine (ClCl) ⇌ CN(N=O)C(Cl)c1ccc(C#N)cc1 + hydrogen chloride (Cl): -117.9, -114.2
CN(Cc1ccc(C#N)cc1)N=O + methane (C) ⇌ hydrogen cyanide (C#N) + Cc1ccc(CN(C)N=O)cc1: 33.7, 29.2
CN(Cc1ccc(C#N)cc1)N=O + chlorine (ClCl) ⇌ CN(Cc1ccc(C#N)cc1Cl)N=O + hydrogen chloride (Cl): -117.1, -112.4
CN(Cc1ccc(C#N)cc1)N=O + nitric acid (O[N+](=O)[O-]) ⇌ CN(Cc1ccc(C#N)c([N+](=O)[O-])c1)N=O + water (O): -96.7, -88.4
CN(Cc1ccc(C#N)cc1)N=O + chlorine (ClCl) ⇌ CN(Cc1ccc(C#N)c(Cl)c1)N=O + hydrogen chloride (Cl): -113.2, -110.4
CN(Cc1ccc(C#N)cc1)N=O + water (O) ⇌ CN(Cc1ccc(C(N)=O)cc1)N=O: -75.1, -27.5
CN(Cc1ccc(C#N)cc1)N=O + nitric acid (O[N+](=O)[O-]) ⇌ CN(Cc1ccc(C#N)cc1[N+](=O)[O-])N=O + water (O): -104.5, -94.0
CN(Cc1ccc(C#N)cc1)N=O + chlorine (ClCl) ⇌ N#Cc1ccc(CN(CCl)N=O)cc1 + hydrogen chloride (Cl): -118.0, -113.3
CN(Cc1ccc(C(F)(F)F)cc1)N=O + methane (C) ⇌ Cc1ccc(CN(C)N=O)cc1 + fluoroform (FC(F)F): 19.8, 8.9
CN(Cc1ccc(C(F)(F)F)cc1)N=O + chlorine (ClCl) ⇌ CN(Cc1ccc(C(F)(F)F)c(Cl)c1)N=O + hydrogen chloride (Cl): -108.1, -104.8
CN(Cc1ccc(C(F)(F)F)cc1)N=O + chlorine (ClCl) ⇌ O=NN(CCl)Cc1ccc(C(F)(F)F)cc1 + hydrogen chloride (Cl): -118.2, -113.3
CN(Cc1ccc(C(F)(F)F)cc1)N=O + methane (C) ⇌ CN(C)N=O + Cc1ccc(C(F)(F)F)cc1: 13.9, -0.5
CN(Cc1ccc(C(F)(F)F)cc1)N=O + chlorine (ClCl) ⇌ CN(Cc1ccc(C(F)(F)F)cc1Cl)N=O + hydrogen chloride (Cl): -118.1, -113.4
CN(Cc1ccc(C(F)(F)F)cc1)N=O + nitric acid (O[N+](=O)[O-]) ⇌ CN(Cc1ccc(C(F)(F)F)cc1[N+](=O)[O-])N=O + water (O): -106.5, -98.8
CN(Cc1ccc(C(F)(F)F)cc1)N=O + nitric acid (O[N+](=O)[O-]) ⇌ CN(Cc1ccc(C(F)(F)F)c([N+](=O)[O-])c1)N=O + water (O): -89.9, -80.9
CN(Cc1ccc(C(F)(F)F)cc1)N=O + chlorine (ClCl) ⇌ CN(N=O)C(Cl)c1ccc(C(F)(F)F)cc1 + hydrogen chloride (Cl): -118.4, -114.7
CN(Cc1ccc(F)cc1)N=O + chlorine (ClCl) ⇌ CN(Cc1ccc(F)c(Cl)c1)N=O + hydrogen chloride (Cl): -110.6, -107.9
CN(Cc1ccc(F)cc1)N=O + chlorine (ClCl) ⇌ CN(N=O)C(Cl)c1ccc(F)cc1 + hydrogen chloride (Cl): -119.7, -115.9
CN(Cc1ccc(F)cc1)N=O + nitric acid (O[N+](=O)[O-]) ⇌ CN(Cc1ccc(F)c([N+](=O)[O-])c1)N=O + water (O): -95.0, -87.1
CN(Cc1ccc(F)cc1)N=O + methane (C) ⇌ CN(C)N=O + Cc1ccc(F)cc1: 17.1, 3.8
CN(Cc1ccc(F)cc1)N=O + chlorine (ClCl) ⇌ CN(Cc1ccc(F)cc1Cl)N=O + hydrogen chloride (Cl): -118.9, -114.3
CN(Cc1ccc(F)cc1)N=O + chlorine (ClCl) ⇌ O=NN(CCl)Cc1ccc(F)cc1 + hydrogen chloride (Cl): -118.6, -113.9
CN(Cc1ccc(F)cc1)N=O + nitric acid (O[N+](=O)[O-]) ⇌ CN(Cc1ccc(F)cc1[N+](=O)[O-])N=O + water (O): -107.0, -97.9
CN(Cc1ccc(N)cc1)N=O + methane (C) ⇌ CN(C)N=O + Cc1ccc(N)cc1: 21.7, 8.3
CN(Cc1ccc(N)cc1)N=O + chlorine (ClCl) ⇌ Nc1ccc(CN(CCl)N=O)cc1 + hydrogen chloride (Cl): -119.4, -114.7
CN(Cc1ccc(N)cc1)N=O + chlorine (ClCl) ⇌ CN(N=O)C(Cl)c1ccc(N)cc1 + hydrogen chloride (Cl): -121.6, -117.8
CN(Cc1ccc(N)cc1)N=O + chlorine (ClCl) ⇌ CN(Cc1ccc(N)cc1Cl)N=O + hydrogen chloride (Cl): -122.4, -117.7
CN(Cc1ccc(N)cc1)N=O + chlorine (ClCl) ⇌ CN(Cc1ccc(N)c(Cl)c1)N=O + hydrogen chloride (Cl): -126.8, -123.4
CN(Cc1ccc(N)cc1)N=O + nitric acid (O[N+](=O)[O-]) ⇌ CN(Cc1ccc(N)cc1[N+](=O)[O-])N=O + water (O): -114.4, -105.5
CN(Cc1ccc(N)cc1)N=O + nitric acid (O[N+](=O)[O-]) ⇌ CN(Cc1ccc(N)c([N+](=O)[O-])c1)N=O + water (O): -134.2, -127.8